**Computed tautomeric equilibria (isolated molecules, 298.15 K, machine-learned potential, ±0.011 eV)**

tautomer A: tautomer B | ΔH (A to B) (eV) | ΔG (A to B) (eV)
N=CC1CCC1: NC=C1CCC1 | 0.137 | 0.116
N=CCC(=O)O: NC=CC(=O)O | -0.368 | -0.366
N=CCC(=O)O: N=CC=C(O)O | 0.274 | 0.315
N=CCCO: NC=CCO | 0.146 | 0.128
N=CCCl: NC=CCl | -0.055 | -0.055
N=CCN: NC=CN | -0.046 | -0.028
N=CO: formamide, NC=O | -0.475 | -0.505